Isomers of C14H21N (computed, isolated molecules, 298.15 K, ±0.2 kcal/mol)

| isomer | enthalpy above the lowest of these (kcal/mol) |
| --- | --- |
| CC(C)[C@@H]1CC[C@@H](c2ccc(N)cc2)C1 | 0.0 |
| CC(C)[C@@H]1CC[C@H](c2ccc(N)cc2)C1 | 0.1 |